Geometry (computed, isolated molecules, Å, at the energy minimum)

COC(=O)[C@@H]1CCN(CCO)CN1C(N)=O, C9H17N3O4

Rotational constants (GHz): 0.663, 0.468, 0.401

33
COC(=O)[C@@H]1CCN(CCO)CN1C(N)=O
C 0.009 -1.020 -1.764
H -2.163 -1.296 3.741
H 0.269 1.676 -2.890
C 2.252 1.928 1.450
H 1.765 -2.181 -1.226
O 0.074 2.682 -1.091
H 1.346 -2.106 1.240
H -0.710 -1.572 -2.387
H 0.701 -0.509 -2.432
H -1.902 0.458 -2.642
H 3.198 1.580 1.854
O 2.818 -0.141 -0.055
H -1.976 0.209 0.621
H -2.741 -1.238 2.159
N -1.997 -1.005 2.793
O 1.338 0.826 1.328
N -0.673 -0.003 -0.969
C 1.780 -0.172 0.558
C -1.416 -0.582 0.124
N -0.461 -1.156 1.060
H 0.293 1.958 -0.490
H 2.419 2.390 0.480
C -0.505 2.063 -2.220
H 0.241 -2.932 -0.759
C -1.430 0.943 -1.778
C 0.873 -1.396 0.562
H -2.128 -1.354 -0.225
H 1.772 2.623 2.128
C -0.698 -1.287 2.399
H -1.067 2.823 -2.761
H -2.216 1.377 -1.160
C 0.769 -1.983 -0.840
O 0.167 -1.602 3.196

NC(=O)[C@@H](Cl)CC[N+](=O)[O-], C4H7ClN2O3

Rotational constants (GHz): 1.800, 0.707, 0.578

17
NC(=O)[C@@H](Cl)CC[N+](=O)[O-]
H -2.715 -0.794 1.556
H 0.485 1.444 -0.350
N 2.370 -0.334 -0.940
H 1.250 0.415 -2.515
C -1.170 0.558 1.447
O 2.504 -1.306 -0.207
H -0.821 0.743 -1.302
O 3.204 0.538 -1.115
H 0.526 -0.652 1.053
H -2.892 0.660 2.498
H 0.735 -1.188 -1.900
C 0.067 0.506 -0.715
N -2.366 0.096 1.856
Cl -1.187 -1.810 -0.024
O -0.700 1.624 1.793
C -0.347 -0.314 0.498
C 1.058 -0.186 -1.634

CP(C)[C@@H]1C[C@H](COC(F)(F)F)CCC[C@]1(N)C(F)(F)S(C)(=O)=O, C13H23F5NO3PS

Rotational constants (GHz): 0.352, 0.100, 0.089

47
CP(C)[C@@H]1C[C@H](COC(F)(F)F)CCC[C@]1(N)C(F)(F)S(C)(=O)=O
F 2.288 -2.130 1.140
F 2.448 -0.226 0.109
H -1.574 -3.712 -2.105
H 0.538 0.923 2.912
C 1.983 -0.811 1.241
H -1.336 -1.030 0.523
H -1.389 2.079 2.518
H 1.189 -3.507 -2.348
F -2.242 4.200 -3.451
N -0.052 -1.482 2.472
H 2.169 -2.417 -1.371
H 4.899 -0.666 1.212
F -3.447 2.572 -4.157
H 0.025 -2.451 2.186
C -3.215 3.352 -3.093
H 0.882 1.522 1.312
H 5.303 -0.562 2.948
C -0.336 0.169 -0.931
H 0.469 -1.366 3.332
O 3.226 1.231 2.439
C -1.571 1.066 -0.809
H -2.489 2.513 0.467
O -2.911 2.651 -1.998
C -1.219 1.335 1.740
H -1.910 0.517 1.951
S 3.069 -0.179 2.605
H 4.506 -2.034 2.314
H -1.649 -1.953 -2.278
C 0.226 0.851 1.869
H -0.858 2.522 -2.234
C -0.316 -0.940 0.133
C -1.588 -2.770 -1.557
F -4.307 4.055 -2.851
H -0.776 2.770 0.214
H -0.340 -0.278 -1.927
P -0.093 -2.692 -0.494
C -1.713 1.858 -2.092
O 2.566 -0.720 3.833
H -2.450 0.417 -0.727
C -1.532 1.997 0.399
C 1.183 -2.560 -1.807
C 4.604 -0.959 2.215
H -1.797 1.192 -2.952
C 0.464 -0.605 1.433
H -2.480 -2.760 -0.931
H 0.988 -1.759 -2.520
H 0.568 0.776 -0.883